Conformers of C#C[C@@H](O)CC(=O)C[Si](C)(C)C (calculated, isolated molecules, atoms numbered as in the SMILES, hydrogens last, ±0.004 eV)

conformer,shape,ΔE (eV)
1,C2-C3-O4-H15 -170°; C2-C3-C5-C6 -180°; C3-C5-C6-O7 -5°; C5-C6-C8-Si9 -99°; C6-C8-Si9-C10 -68°; hydrogen bond O4-H···O7 2.12 Å,0.000
2,C2-C3-O4-H15 70°; C2-C3-C5-C6 -62°; C3-C5-C6-O7 -32°; C5-C6-C8-Si9 83°; C6-C8-Si9-C10 -70°; hydrogen bond O4-H···O7 1.97 Å,0.047
3,C2-C3-O4-H15 -61°; C2-C3-C5-C6 170°; C3-C5-C6-O7 -35°; C5-C6-C8-Si9 -89°; C6-C8-Si9-C10 -169°,0.049
4,C2-C3-O4-H15 -51°; C2-C3-C5-C6 68°; C3-C5-C6-O7 21°; C5-C6-C8-Si9 93°; C6-C8-Si9-C10 55°,0.072
5,C2-C3-O4-H15 -174°; C2-C3-C5-C6 177°; C3-C5-C6-O7 6°; C5-C6-C8-Si9 178°; C6-C8-Si9-C10 62°; hydrogen bond O4-H···O7 2.09 Å,0.122